# Computed conformers (gas phase, atoms numbered as in the SMILES, hydrogens last, machine-learned potential, ±0.004 eV)

## CC(=O)[C@@H](O)CC(=O)CO

conformer: shape | ΔE (eV)
1: C1-C2-C4-O5 -176°; C2-C4-O5-H15 -7°; C2-C4-C6-C7 -62°; C4-C6-C7-O8 66°; C6-C7-C9-O10 -179°; hydrogen bond O5-H···O3 1.97 Å; hydrogen bond O10-H···O8 2.06 Å | 0.000
2: C1-C2-C4-O5 -176°; C2-C4-O5-H15 -8°; C2-C4-C6-C7 -59°; C4-C6-C7-O8 90°; C6-C7-C9-O10 1°; hydrogen bond O5-H···O3 1.93 Å; hydrogen bond O10-H···O5 1.96 Å | 0.010
3: C1-C2-C4-O5 40°; C2-C4-O5-H15 73°; C2-C4-C6-C7 -59°; C4-C6-C7-O8 -33°; C6-C7-C9-O10 174°; hydrogen bond O5-H···O8 2.04 Å; hydrogen bond O10-H···O8 2.06 Å | 0.015
4: C1-C2-C4-O5 22°; C2-C4-O5-H15 -175°; C2-C4-C6-C7 174°; C4-C6-C7-O8 15°; C6-C7-C9-O10 -176°; hydrogen bond O5-H···O8 2.10 Å; hydrogen bond O10-H···O8 2.04 Å | 0.040
5: C1-C2-C4-O5 -179°; C2-C4-O5-H15 -3°; C2-C4-C6-C7 82°; C4-C6-C7-O8 18°; C6-C7-C9-O10 -174°; hydrogen bond O5-H···O3 1.96 Å; hydrogen bond O10-H···O8 2.03 Å | 0.066

## CC(=O)CC(=O)C[C@@H](O)CF

1: C1-C2-C4-C5 -173°; C2-C4-C5-O6 101°; C4-C5-C7-C8 167°; C5-C7-C8-O9 62°; C7-C8-O9-H20 -62°; hydrogen bond O9-H···O6 2.06 Å | 0.000
2: C1-C2-C4-C5 78°; C2-C4-C5-O6 -15°; C4-C5-C7-C8 170°; C5-C7-C8-O9 64°; C7-C8-O9-H20 -63°; hydrogen bond O9-H···O6 2.12 Å | 0.014
3: C1-C2-C4-C5 -174°; C2-C4-C5-O6 101°; C4-C5-C7-C8 158°; C5-C7-C8-O9 171°; C7-C8-O9-H20 173° | 0.024
4: C1-C2-C4-C5 -175°; C2-C4-C5-O6 117°; C4-C5-C7-C8 -143°; C5-C7-C8-O9 -64°; C7-C8-O9-H20 47°; hydrogen bond O9-H···O6 2.01 Å | 0.028
5: C1-C2-C4-C5 -169°; C2-C4-C5-O6 114°; C4-C5-C7-C8 -125°; C5-C7-C8-O9 -56°; C7-C8-O9-H20 33°; hydrogen bond O9-H···O6 1.93 Å | 0.039

## CC(=O)CC(=O)C[C@@H](O)P(C)C

1: C1-C2-C4-C5 88°; C2-C4-C5-O6 -105°; C4-C5-C7-C8 -140°; C5-C7-C8-O9 -61°; C7-C8-O9-H21 46°; hydrogen bond O9-H···O6 1.96 Å | 0.000
2: C1-C2-C4-C5 87°; C2-C4-C5-O6 -72°; C4-C5-C7-C8 -64°; C5-C7-C8-O9 74°; C7-C8-O9-H21 -92°; hydrogen bond O9-H···O3 1.87 Å | 0.010
3: C1-C2-C4-C5 -89°; C2-C4-C5-O6 89°; C4-C5-C7-C8 171°; C5-C7-C8-O9 61°; C7-C8-O9-H21 -64°; hydrogen bond O9-H···O6 2.10 Å | 0.016
4: C1-C2-C4-C5 -174°; C2-C4-C5-O6 100°; C4-C5-C7-C8 171°; C5-C7-C8-O9 60°; C7-C8-O9-H21 -63°; hydrogen bond O9-H···O6 2.07 Å | 0.038
5: C1-C2-C4-C5 89°; C2-C4-C5-O6 -111°; C4-C5-C7-C8 -116°; C5-C7-C8-O9 56°; C7-C8-O9-H21 58° | 0.063

## CC(=O)CC(=O)C[C@@H](O)S

1: C1-C2-C4-C5 88°; C2-C4-C5-O6 -107°; C4-C5-C7-C8 -143°; C5-C7-C8-O9 -59°; C7-C8-O9-H19 48°; hydrogen bond O9-H···O6 1.95 Å | 0.000
2: C1-C2-C4-C5 89°; C2-C4-C5-O6 -108°; C4-C5-C7-C8 -137°; C5-C7-C8-O9 -61°; C7-C8-O9-H19 45°; hydrogen bond O9-H···O6 1.95 Å | 0.005
3: C1-C2-C4-C5 -87°; C2-C4-C5-O6 105°; C4-C5-C7-C8 138°; C5-C7-C8-O9 171°; C7-C8-O9-H19 171° | 0.010
4: C1-C2-C4-C5 87°; C2-C4-C5-O6 -97°; C4-C5-C7-C8 -164°; C5-C7-C8-O9 -62°; C7-C8-O9-H19 60°; hydrogen bond O9-H···O6 2.11 Å | 0.014
5: C1-C2-C4-C5 -175°; C2-C4-C5-O6 118°; C4-C5-C7-C8 -126°; C5-C7-C8-O9 -61°; C7-C8-O9-H19 42°; hydrogen bond O9-H···O6 1.97 Å | 0.032

## CC(=O)CC(=O)C[C@@H](O)S(C)(=O)=O

1: C1-C2-C4-C5 -175°; C2-C4-C5-O6 115°; C4-C5-C7-C8 -130°; C5-C7-C8-O9 -50°; C7-C8-O9-H22 28°; hydrogen bond O9-H···O6 1.85 Å | 0.000
2: C1-C2-C4-C5 -68°; C2-C4-C5-O6 -6°; C4-C5-C7-C8 -128°; C5-C7-C8-O9 -52°; C7-C8-O9-H22 29°; hydrogen bond O9-H···O6 1.87 Å | 0.021
3: C1-C2-C4-C5 -178°; C2-C4-C5-O6 -85°; C4-C5-C7-C8 -74°; C5-C7-C8-O9 -36°; C7-C8-O9-H22 51°; hydrogen bond O9-H···O3 1.79 Å | 0.052
4: C1-C2-C4-C5 92°; C2-C4-C5-O6 -105°; C4-C5-C7-C8 -121°; C5-C7-C8-O9 63°; C7-C8-O9-H22 53° | 0.099
5: C1-C2-C4-C5 -85°; C2-C4-C5-O6 108°; C4-C5-C7-C8 161°; C5-C7-C8-O9 176°; C7-C8-O9-H22 136°; hydrogen bond O9-H···O12 1.98 Å | 0.128

## CC(=O)CC(=O)C[C@@H](O)[S@](C)=O

1: C1-C2-C4-C5 178°; C2-C4-C5-O6 120°; C4-C5-C7-C8 -122°; C5-C7-C8-O9 -61°; C7-C8-O9-H21 35°; hydrogen bond O9-H···O6 1.97 Å | 0.000
2: C1-C2-C4-C5 -175°; C2-C4-C5-O6 100°; C4-C5-C7-C8 176°; C5-C7-C8-O9 176°; C7-C8-O9-H21 160°; hydrogen bond O9-H···O12 1.94 Å | 0.027
3: C1-C2-C4-C5 -97°; C2-C4-C5-O6 88°; C4-C5-C7-C8 164°; C5-C7-C8-O9 173°; C7-C8-O9-H21 163°; hydrogen bond O9-H···O12 2.01 Å | 0.028
4: C1-C2-C4-C5 -75°; C2-C4-C5-O6 3°; C4-C5-C7-C8 -130°; C5-C7-C8-O9 -62°; C7-C8-O9-H21 39°; hydrogen bond O9-H···O6 1.97 Å | 0.036